Computed reaction enthalpies from bond strengths (gas phase, 298.15 K, bond dissociation enthalpies in kJ/mol, machine-learned potential, ±3 kJ/mol)

COC(=O)c1nc2ccc(C(N)=O)cc2[nH]1 + C -> CN + COC(=O)c1nc2ccc(C=O)cc2[nH]1; broken N-C in COC(=O)c1nc2ccc(C(N)=O)cc2[nH]1 409.9, C-H in C 438.0; formed N-C in CN 352.4, C-H in COC(=O)c1nc2ccc(C=O)cc2[nH]1 380.9; ΔH 847.9 - 733.3 = 114.6 kJ/mol